Calculated positions (Å), molecules relaxed and distorted. Atoms in the order of the SMILES, hydrogens last

## CC(=O)O[C@@H]1CC[C@@H]1C(F)(F)F

0.255 eV higher:
21
positions
C 2.704 -1.555 -0.876
C 1.595 -0.597 -1.083
O 1.194 -0.280 -2.172
O 1.213 -0.057 0.070
C 0.151 0.877 -0.060
C -0.235 1.595 1.225
C -1.738 1.481 0.746
C -1.316 0.377 -0.251
C -1.562 -1.015 0.262
F -0.992 -1.931 -0.514
F -1.160 -1.215 1.515
F -2.873 -1.301 0.246
H 2.312 -2.395 -0.205
H 3.019 -2.018 -1.794
H 3.549 -1.129 -0.332
H 0.378 1.569 -0.835
H 0.114 2.557 1.388
H -0.065 0.954 2.126
H -2.091 2.392 0.213
H -2.454 1.190 1.489
H -1.726 0.447 -1.275

Relaxed:
21
positions
C 2.701 -1.596 -0.845
C 1.626 -0.585 -1.089
O 1.187 -0.263 -2.161
O 1.186 -0.055 0.077
C 0.140 0.892 -0.061
C -0.265 1.594 1.234
C -1.740 1.471 0.775
C -1.310 0.384 -0.243
C -1.572 -1.011 0.248
F -0.971 -1.931 -0.516
F -1.159 -1.214 1.506
F -2.885 -1.277 0.225
H 2.317 -2.383 -0.199
H 3.025 -2.012 -1.791
H 3.539 -1.125 -0.334
H 0.380 1.587 -0.862
H 0.137 2.588 1.404
H -0.066 0.961 2.094
H -2.099 2.361 0.266
H -2.466 1.169 1.523
H -1.708 0.443 -1.252

## C#CCNC(=S)Nc1ccc(N)cc1

Relaxed:
25
positions
C 1.944 -2.848 -2.623
C 2.154 -2.651 -1.455
C 2.404 -2.393 -0.038
N 1.469 -1.391 0.441
C 1.467 -0.972 1.718
S 2.507 -1.577 2.875
N 0.553 -0.012 2.029
C -0.321 0.629 1.113
C -1.362 -0.076 0.514
C -2.213 0.553 -0.384
C -2.058 1.908 -0.680
N -2.880 2.528 -1.619
C -1.022 2.616 -0.064
C -0.157 1.979 0.812
H 1.768 -3.030 -3.655
H 3.429 -2.053 0.112
H 2.288 -3.307 0.543
H 0.870 -0.943 -0.232
H 0.651 0.351 2.961
H -1.506 -1.118 0.761
H -3.012 -0.009 -0.850
H -2.959 3.526 -1.514
H -3.780 2.096 -1.740
H -0.885 3.666 -0.290
H 0.654 2.529 1.269

1.897 eV higher:
25
positions
C 1.944 -2.848 -2.623
C 2.154 -2.651 -1.455
C 2.404 -2.393 -0.038
N 1.469 -1.391 0.441
C 1.467 -0.972 1.718
S 2.507 -1.577 2.875
N 0.553 -0.012 2.029
C -0.354 0.360 1.173
C -1.362 -0.076 0.514
C -2.213 0.553 -0.384
C -2.058 1.908 -0.680
N -2.880 2.528 -1.619
C -1.022 2.616 -0.064
C -0.157 1.979 0.812
H 1.768 -3.030 -3.655
H 3.429 -2.053 0.112
H 2.288 -3.307 0.543
H 0.870 -0.943 -0.232
H 0.651 0.351 2.961
H -1.506 -1.118 0.761
H -3.012 -0.009 -0.850
H -2.959 3.526 -1.514
H -3.780 2.096 -1.740
H -0.885 3.666 -0.290
H 0.654 2.529 1.269